Distorted molecules: computed positions (Å) and forces (kcal/mol/Å, ±0.2); atoms in the order of the SMILES, hydrogens last

# CC#CC(=N)Cc1ccco1

Energy above the relaxed shape: 109.2 kcal/mol

20
positions, forces
C -2.953 -1.591 -0.732 -121.9 58.0 57.6
C -1.732 -1.094 -1.020 81.5 31.6 -22.1
C -0.644 -0.656 -1.288 65.8 30.3 -35.6
C 0.782 -0.138 -1.774 -53.6 -154.4 26.2
N 1.518 -0.970 -2.475 97.7 371.4 133.3
C 1.286 0.941 -0.923 -14.1 95.0 -98.8
C 1.024 0.981 0.520 48.5 -39.3 -36.5
C 0.234 1.608 1.400 55.9 -17.1 5.4
C 0.812 1.137 2.655 -255.2 209.2 83.8
C 1.657 0.324 2.456 238.0 -259.5 -15.5
O 1.941 0.151 1.131 -27.3 7.6 -2.1
H -3.682 -1.401 -1.486 -6.2 -1.1 -28.5
H -3.509 -0.908 0.094 34.1 -43.9 -24.4
H -2.989 -2.601 -0.539 -1.8 -49.7 21.2
H 1.291 -1.734 -2.719 -120.5 -291.2 -99.5
H 0.603 1.830 -1.376 40.4 -28.1 22.0
H 2.342 1.038 -1.372 -27.2 10.4 37.2
H -0.170 2.542 1.222 -35.2 28.6 -5.6
H 0.260 1.426 3.566 23.0 -9.4 -6.6
H 2.184 -0.537 3.028 -22.0 51.6 -11.5

Bond to hydrogen, length, relaxed length, force on H away from its neighbour:
C1–H12 1.066 1.088 24.2
C1–H13 1.207 1.089 -57.2
C1–H14 1.029 1.088 52.8
N5–H15 0.834 1.018 328.9
C6–H16 1.209 1.091 -51.7
C6–H17 1.152 1.090 -38.6
C8–H18 1.033 1.076 40.6
C9–H19 1.104 1.076 -19.4
C10–H20 1.160 1.074 -54.0

# C=CC[C@H]1C(=O)NC(=O)[C@H]1c1ccc(N)cc1

Energy above the relaxed shape: 3.6 kcal/mol

31
positions, forces
C 1.074 2.334 1.524 -42.3 -25.5 -72.5
C -0.254 2.392 1.443 -0.1 -1.1 -2.2
C -1.047 1.973 0.244 -0.5 0.3 0.7
C -1.952 0.787 0.554 0.1 0.2 0.1
C -2.969 0.506 -0.540 -0.2 1.1 -0.6
O -3.537 1.303 -1.244 0.3 -0.6 0.4
N -3.168 -0.863 -0.563 0.1 -0.6 0.3
C -2.322 -1.577 0.274 -0.7 -1.4 -0.1
O -2.391 -2.761 0.476 0.1 1.3 -0.3
C -1.299 -0.588 0.827 0.2 0.1 -0.4
C 0.033 -0.824 0.153 -0.2 0.3 -0.3
C 1.158 -1.131 0.912 0.0 -0.2 -0.5
C 2.395 -1.339 0.319 0.2 0.0 0.7
C 2.541 -1.244 -1.065 0.0 0.1 -0.5
N 3.767 -1.508 -1.674 0.5 0.1 -0.2
C 1.415 -0.945 -1.835 -0.2 -0.1 -0.7
C 0.182 -0.743 -1.233 0.1 0.1 0.2
H 1.555 2.624 2.344 43.9 26.4 74.8
H 1.667 1.965 0.697 -1.2 -0.2 -0.7
H -0.823 2.753 2.295 0.0 0.1 0.3
H -0.375 1.731 -0.578 0.3 -0.1 -0.2
H -1.689 2.791 -0.089 -0.1 -0.1 -0.1
H -2.562 1.043 1.428 0.1 0.0 -0.1
H -3.880 -1.304 -1.123 0.2 0.0 0.1
H -1.183 -0.776 1.891 0.0 -0.1 0.4
H 1.069 -1.203 1.988 -0.1 0.1 0.4
H 3.254 -1.581 0.932 0.0 0.0 0.0
H 4.568 -1.367 -1.081 -0.2 0.0 -0.2
H 3.892 -1.073 -2.573 -0.2 -0.2 0.4
H 1.505 -0.882 -2.913 0.0 0.0 0.5
H -0.669 -0.515 -1.863 -0.1 -0.1 0.1

Bond to hydrogen, length, relaxed length, force on H away from its neighbour:
C1–H18 0.994 1.081 90.7
C1–H19 1.082 1.082 -0.1
C2–H20 1.086 1.086 0.3
C3–H21 1.089 1.089 0.4
C3–H22 1.092 1.092 0.0
C4–H23 1.096 1.096 -0.1
N7–H24 1.007 1.007 -0.2
C10–H25 1.087 1.087 0.4
C12–H26 1.082 1.082 0.4
C13–H27 1.083 1.083 0.0
N15–H28 1.007 1.007 -0.3
N15–H29 1.007 1.007 -0.5
C16–H30 1.084 1.084 -0.5
C17–H31 1.083 1.083 0.0